## Conformers (calculated, gas phase, atoms numbered as in the SMILES, hydrogens last, ±0.4 kJ/mol)

### C=CC[C@H](Cl)CC(C)=O

conformer,shape,energy above the lowest (kJ/mol)
1,C1-C2-C3-C4 -116°; C2-C3-C4-Cl5 179°; C3-C4-C6-C7 -83°; C4-C6-C7-C8 154°,0.0
2,C1-C2-C3-C4 -120°; C2-C3-C4-Cl5 -172°; C3-C4-C6-C7 -172°; C4-C6-C7-C8 -126°,0.5

### C=CC[C@H](Cl)CC(F)(F)F

conformer,shape,energy above the lowest (kJ/mol)
1,C1-C2-C3-C4 118°; C2-C3-C4-Cl5 65°; C3-C4-C6-C7 -70°; C4-C6-C7-F8 -52°,0.0
2,C1-C2-C3-C4 -114°; C2-C3-C4-Cl5 -62°; C3-C4-C6-C7 -69°; C4-C6-C7-F8 -49°,2.3
3,C1-C2-C3-C4 -119°; C2-C3-C4-Cl5 -171°; C3-C4-C6-C7 -164°; C4-C6-C7-F8 172°,2.9
4,C1-C2-C3-C4 -108°; C2-C3-C4-Cl5 68°; C3-C4-C6-C7 -64°; C4-C6-C7-F8 -50°,3.3
5,C1-C2-C3-C4 123°; C2-C3-C4-Cl5 -62°; C3-C4-C6-C7 -67°; C4-C6-C7-F8 -168°,4.1

### C=CC[C@H](Cl)CC(N)=O

conformer,shape,energy above the lowest (kJ/mol)
1,C1-C2-C3-C4 -119°; C2-C3-C4-Cl5 -172°; C3-C4-C6-C7 -171°; C4-C6-C7-N8 -128°; C6-C7-N8-H18 173°,0.0
2,C1-C2-C3-C4 119°; C2-C3-C4-Cl5 65°; C3-C4-C6-C7 -170°; C4-C6-C7-N8 -127°; C6-C7-N8-H18 17°,0.4
3,C1-C2-C3-C4 -107°; C2-C3-C4-Cl5 -168°; C3-C4-C6-C7 59°; C4-C6-C7-N8 99°; C6-C7-N8-H18 -170°,0.8
4,C1-C2-C3-C4 -114°; C2-C3-C4-Cl5 -63°; C3-C4-C6-C7 -68°; C4-C6-C7-N8 157°; C6-C7-N8-H18 5°,1.4
5,C1-C2-C3-C4 -119°; C2-C3-C4-Cl5 180°; C3-C4-C6-C7 -81°; C4-C6-C7-N8 151°; C6-C7-N8-H18 -16°,2.1